**Calculated enthalpies of homolysis (gas phase, 298.15 K, machine-learned potential, ±0.03 eV)**

**OCOB(O)c1cnc2onnc2c1**

bond: radicals formed, enthalpy of homolysis (eV)
C-H: O[CH]OB(O)c1cnc2onnc2c1 + [H], 4.215
C-O: [CH2]O + [O]B(O)c1cnc2onnc2c1, 4.225
C-O: [OH] + [CH2]OB(O)c1cnc2onnc2c1, 4.348
O-H: [O]COB(O)c1cnc2onnc2c1 + [H], 4.580
C-H: OCOB(O)c1[c]nc2onnc2c1 + [H], 4.727
C-H: OCOB(O)c1[c]c2nnoc2nc1 + [H], 4.960
O-H: [O]B(OCO)c1cnc2onnc2c1 + [H], 5.099
C-B: O[B]OCO + [c]1cnc2onnc2c1, 5.378
B-O: [O]CO + O[B]c1cnc2onnc2c1, 5.922
B-O: OCO[B]c1cnc2onnc2c1 + [OH], 6.507

**OCOCN(CNO)c1nnsn1**

N-O: [NH]CN(COCO)c1nnsn1 + [OH], 2.888
C-N: [CH2]N(COCO)c1nnsn1 + [NH]O, 2.910
O-H: [O]NCN(COCO)c1nnsn1 + [H], 3.371
C-N: OCOC[N]c1nnsn1 + [CH2]NO, 3.567
C-O: [O]CO + [CH2]N(CNO)c1nnsn1, 3.609
N-H: OCOCN(C[N]O)c1nnsn1 + [H], 3.695
C-N: [CH2]OCO + ONC[N]c1nnsn1, 3.711
C-O: [CH2]O + [O]CN(CNO)c1nnsn1, 3.970
C-H: OCOCN([CH]NO)c1nnsn1 + [H], 4.182
C-H: OCO[CH]N(CNO)c1nnsn1 + [H], 4.258
C-H: O[CH]OCN(CNO)c1nnsn1 + [H], 4.288
C-O: [OH] + [CH2]OCN(CNO)c1nnsn1, 4.347
O-H: [O]COCN(CNO)c1nnsn1 + [H], 4.669
C-N: OCOC[N]CNO + [c]1nnsn1, 4.887

**OCOCc1cccc2nnccc12**

C-O: [O]CO + [CH2]c1cccc2nnccc12, 3.091
C-H: OCO[CH]c1cccc2nnccc12 + [H], 3.603
C-O: [CH2]O + [O]Cc1cccc2nnccc12, 3.935
C-H: O[CH]OCc1cccc2nnccc12 + [H], 4.211
C-O: [OH] + [CH2]OCc1cccc2nnccc12, 4.271
C-C: [CH2]OCO + [c]1cccc2nnccc12, 4.388
O-H: [O]COCc1cccc2nnccc12 + [H], 4.561
C-H: OCOCc1cccc2nn[c]cc12 + [H], 4.794
C-H: OCOCc1cccc2nnc[c]c12 + [H], 4.832
C-H: OCOCc1c[c]cc2nnccc12 + [H], 4.900
C-H: OCOCc1[c]ccc2nnccc12 + [H], 4.907
C-H: OCOCc1cc[c]c2nnccc12 + [H], 5.009